**Computed electron affinities of radicals (gas phase, 298.15 K, ±0.5 kcal/mol)**

{"radical": "[O]Nc1nnsc1CS", "anion": "[O-]Nc1nnsc1CS", "electron_affinity_kcal_per_mol": 35.7}
{"radical": "O[N]c1nnsc1CS", "anion": "O[N-]c1nnsc1CS", "electron_affinity_kcal_per_mol": 46.5}
{"radical": "ONc1nnsc1C[S]", "anion": "ONc1nnsc1C[S-]", "electron_affinity_kcal_per_mol": 71.4}
{"radical": "[O]B(O)c1ccc(C2CO2)o1", "anion": "[O-]B(O)c1ccc(C2CO2)o1", "electron_affinity_kcal_per_mol": 80.1}
{"radical": "CC([CH]C=O)CN(C)C", "anion": "CC([CH-]C=O)CN(C)C", "electron_affinity_kcal_per_mol": 42.1}
{"radical": "[CH2]C(=O)OC1CCN(O)C1", "anion": "[CH2-]C(=O)OC1CCN(O)C1", "electron_affinity_kcal_per_mol": 48.9}
{"radical": "CC(=O)OC1CCN([O])C1", "anion": "CC(=O)OC1CCN([O-])C1", "electron_affinity_kcal_per_mol": 16.3}
{"radical": "C=CC([N]C(C)=O)OC=CCC", "anion": "C=CC([N-]C(C)=O)OC=CCC", "electron_affinity_kcal_per_mol": 72.3}
{"radical": "[CH2]C(=O)NC(C=C)OC=CCC", "anion": "C=CC(NC([CH2-])=O)OC=CCC", "electron_affinity_kcal_per_mol": 45.7}